**Electron affinities of radicals, computed (gas phase, 298.15 K, ±0.5 kcal/mol)**

{"radical": "CC[CH]S(=O)(=O)NCS", "anion": "CC[CH-]S(=O)(=O)NCS", "electron_affinity_kcal_per_mol": 50.2}
{"radical": "CCCS(=O)(=O)[N]CS", "anion": "CCCS(=O)(=O)[N-]CS", "electron_affinity_kcal_per_mol": 73.9}
{"radical": "CCCS(=O)(=O)NC[S]", "anion": "CCCS(=O)(=O)NC[S-]", "electron_affinity_kcal_per_mol": 69.0}
{"radical": "CC[CH]S(=O)(=O)NC[N+](=O)[O-]", "anion": "CC[CH-]S(=O)(=O)NC[N+](=O)[O-]", "electron_affinity_kcal_per_mol": 55.3}
{"radical": "CCCS(=O)(=O)[N]C[N+](=O)[O-]", "anion": "CCCS(=O)(=O)[N-]C[N+](=O)[O-]", "electron_affinity_kcal_per_mol": 90.0}